**Calculated bond strengths (isolated molecules, 298.15 K, some bonds left out, ±0.02 eV)**

NCc1nc2ccc(O)cc2[nH]1:

bond,radicals formed,bond dissociation enthalpy (eV)
C-N,[NH2] (amino radical) + [CH2]c1nc2ccc(O)cc2[nH]1,3.248
C-C,[CH2]N + Oc1ccc2n[c][nH]c2c1,4.480
C-O,NCc1nc2cc[c]cc2[nH]1 + [OH] (hydroxyl radical),4.806
N-H,[NH]Cc1nc2ccc(O)cc2[nH]1 + [H] (hydrogen atom),4.336
C-H,N[CH]c1nc2ccc(O)cc2[nH]1 + [H] (hydrogen atom),3.621
C-H,NCc1nc2[c]cc(O)cc2[nH]1 + [H] (hydrogen atom),4.961
C-H,NCc1nc2c[c]c(O)cc2[nH]1 + [H] (hydrogen atom),4.920
O-H,NCc1nc2ccc([O])cc2[nH]1 + [H] (hydrogen atom),3.604
C-H,NCc1nc2ccc(O)[c]c2[nH]1 + [H] (hydrogen atom),4.964
N-H,NCC1=Nc2ccc(O)cc2[N]1 + [H] (hydrogen atom),4.130

COc1cc(NCO)c([N+](=O)[O-])cc1C(=O)OCC(C)=O:

bond,radicals formed,bond dissociation enthalpy (eV)
C-O,[CH3] (methyl radical) + CC(=O)COC(=O)c1cc([N+](=O)[O-])c(NCO)cc1[O],3.104
C-O,C[O] (methoxy radical) + CC(=O)COC(=O)c1[c]cc(NCO)c([N+](=O)[O-])c1,4.416
C-N,COc1c[c]c([N+](=O)[O-])cc1C(=O)OCC(C)=O + [NH]CO,4.674
C-N,COc1cc([NH])c([N+](=O)[O-])cc1C(=O)OCC(C)=O + [CH2]O,3.566
C-O,[CH2]Nc1cc(OC)c(C(=O)OCC(C)=O)cc1[N+](=O)[O-] + [OH] (hydroxyl radical),3.872
C-C,COc1[c]cc([N+](=O)[O-])c(NCO)c1 + CC(=O)CO[C]=O,4.662
C-O,COc1cc(NCO)c([N+](=O)[O-])cc1[C]=O + CC(=O)C[O],4.195
C-O,COc1cc(NCO)c([N+](=O)[O-])cc1C([O])=O + [CH2]C(C)=O,3.473
C-C,[CH2]OC(=O)c1cc([N+](=O)[O-])c(NCO)cc1OC + C[C]=O (acetyl radical),3.535
C-C,COc1cc(NCO)c([N+](=O)[O-])cc1C(=O)OC[C]=O + [CH3] (methyl radical),3.706
C-H,[CH2]Oc1cc(NCO)c([N+](=O)[O-])cc1C(=O)OCC(C)=O + [H] (hydrogen atom),4.274
C-H,COc1[c]c(NCO)c([N+](=O)[O-])cc1C(=O)OCC(C)=O + [H] (hydrogen atom),4.921
N-H,COc1cc([N]CO)c([N+](=O)[O-])cc1C(=O)OCC(C)=O + [H] (hydrogen atom),4.400
C-H,COc1cc(N[CH]O)c([N+](=O)[O-])cc1C(=O)OCC(C)=O + [H] (hydrogen atom),4.136
O-H,COc1cc(NC[O])c([N+](=O)[O-])cc1C(=O)OCC(C)=O + [H] (hydrogen atom),4.650
C-H,COc1cc(NCO)c([N+](=O)[O-])[c]c1C(=O)OCC(C)=O + [H] (hydrogen atom),5.001
C-H,COc1cc(NCO)c([N+](=O)[O-])cc1C(=O)O[CH]C(C)=O + [H] (hydrogen atom),4.042
C-H,[CH2]C(=O)COC(=O)c1cc([N+](=O)[O-])c(NCO)cc1OC + [H] (hydrogen atom),4.193

OC(S)c1ccc(F)cc1:

bond,radicals formed,bond dissociation enthalpy (eV)
C-O,[OH] (hydroxyl radical) + Fc1ccc([CH]S)cc1,3.488
C-S,O[CH]c1ccc(F)cc1 + [SH] (sulfanyl radical),2.632
C-C,O[CH]S + Fc1cc[c]cc1,4.205
C-F,OC(S)c1cc[c]cc1 + [F] (fluorine atom),5.493
O-H,[O]C(S)c1ccc(F)cc1 + [H] (hydrogen atom),4.482
C-H,O[C](S)c1ccc(F)cc1 + [H] (hydrogen atom),3.565
S-H,OC([S])c1ccc(F)cc1 + [H] (hydrogen atom),3.808
C-H,OC(S)c1[c]cc(F)cc1 + [H] (hydrogen atom),4.915
C-H,OC(S)c1c[c]c(F)cc1 + [H] (hydrogen atom),5.001

COC(=O)CC(=O)NCCF:

bond,radicals formed,bond dissociation enthalpy (eV)
C-O,[CH3] (methyl radical) + [O]C(=O)CC(=O)NCCF,3.904
C-O,C[O] (methoxy radical) + O=[C]CC(=O)NCCF,4.409
C-C,CO[C]=O + [CH2]C(=O)NCCF,3.926
C-C,[CH2]C(=O)OC + O=[C]NCCF,3.690
C-N,COC(=O)C[C]=O + [NH]CCF,4.375
C-N,COC(=O)CC([NH])=O + [CH2]CF,4.325
C-C,[CH2]NC(=O)CC(=O)OC + [CH2]F,3.712
C-F,[CH2]CNC(=O)CC(=O)OC + [F] (fluorine atom),4.944
C-H,[CH2]OC(=O)CC(=O)NCCF + [H] (hydrogen atom),4.338
C-H,COC(=O)[CH]C(=O)NCCF + [H] (hydrogen atom),4.023
N-H,COC(=O)CC(=O)[N]CCF + [H] (hydrogen atom),4.858
C-H,COC(=O)CC(=O)N[CH]CF + [H] (hydrogen atom),4.044
C-H,COC(=O)CC(=O)NC[CH]F + [H] (hydrogen atom),4.365

OCC1NCCC1(C=Nc1ccc(Cl)[nH]1)C(F)(F)F:

bond,radicals formed,bond dissociation enthalpy (eV)
C-O,[OH] (hydroxyl radical) + [CH2]C1NCCC1(C=Nc1ccc(Cl)[nH]1)C(F)(F)F,4.156
C-C,[CH2]O + FC(F)(F)C1(C=Nc2ccc(Cl)[nH]2)[CH]NCC1,3.392
C-C,OCC1NCC[C]1C(F)(F)F + [CH]=Nc1ccc(Cl)[nH]1,3.819
C-N,[N]=CC1(C(F)(F)F)CCNC1CO + Clc1cc[c][nH]1,4.397
C-Cl,OCC1NCCC1(C=Nc1cc[c][nH]1)C(F)(F)F + [Cl] (chlorine atom),4.398
C-C,OCC1NCC[C]1C=Nc1ccc(Cl)[nH]1 + F[C](F)F,3.209
C-F,OCC1NCCC1(C=Nc1ccc(Cl)[nH]1)[C](F)F + [F] (fluorine atom),5.514
O-H,[O]CC1NCCC1(C=Nc1ccc(Cl)[nH]1)C(F)(F)F + [H] (hydrogen atom),4.634
C-H,O[CH]C1NCCC1(C=Nc1ccc(Cl)[nH]1)C(F)(F)F + [H] (hydrogen atom),4.035
C-H,OC[C]1NCCC1(C=Nc1ccc(Cl)[nH]1)C(F)(F)F + [H] (hydrogen atom),3.849
N-H,OCC1[N]CCC1(C=Nc1ccc(Cl)[nH]1)C(F)(F)F + [H] (hydrogen atom),3.981
C-H,OCC1N[CH]CC1(C=Nc1ccc(Cl)[nH]1)C(F)(F)F + [H] (hydrogen atom),4.094
C-H,OCC1NC[CH]C1(C=Nc1ccc(Cl)[nH]1)C(F)(F)F + [H] (hydrogen atom),4.325
C-H,OCC1NCCC1([C]=Nc1ccc(Cl)[nH]1)C(F)(F)F + [H] (hydrogen atom),4.269
C-H,OCC1NCCC1(C=Nc1[c]cc(Cl)[nH]1)C(F)(F)F + [H] (hydrogen atom),5.194
C-H,OCC1NCCC1(C=Nc1c[c]c(Cl)[nH]1)C(F)(F)F + [H] (hydrogen atom),5.240
N-H,OCC1NCCC1(C=NC1=CC=C(Cl)[N]1)C(F)(F)F + [H] (hydrogen atom),3.725

CS(=O)(=O)N(N)C(=O)O:

bond,radicals formed,bond dissociation enthalpy (eV)
N-S,C[S](=O)=O + N[N]C(=O)O,2.190
N-N,CS(=O)(=O)[N]C(=O)O + [NH2] (amino radical),3.329
C-N,CS(=O)(=O)[N]N + O=[C]O,3.229
C-O,CS(=O)(=O)N(N)[C]=O + [OH] (hydroxyl radical),4.783
C-H,[CH2]S(=O)(=O)N(N)C(=O)O + [H] (hydrogen atom),4.532
N-H,CS(=O)(=O)N([NH])C(=O)O + [H] (hydrogen atom),3.775
O-H,CS(=O)(=O)N(N)C([O])=O + [H] (hydrogen atom),4.906